(KCl)8 clusters (±0.05 eV), computed:

isomer  shape    neighbours per atom  relative energy (eV)
A       long     3.5                  0.0
B       compact  3.5                  0.3
C       long     3.2                  0.4
D       compact  3.5                  0.5
E       compact  3.4                  0.5

Isomer A (Å):
16
K8Cl8
Cl     -3.467      2.286      2.538
K       0.012     -0.895     -2.274
K       3.788      0.855     -2.542
Cl      1.401      1.455     -0.882
K      -1.042      1.852      0.835
Cl     -3.779     -1.913      3.193
K       2.503     -0.525      1.183
K      -2.406      0.349      4.484
K      -4.768      0.012      1.198
K       3.498     -3.152     -1.907
Cl     -2.466     -0.441     -0.622
K      -1.353     -2.358      1.495
Cl      0.092     -0.071      2.934
Cl      4.918     -0.972     -0.531
Cl      1.088     -2.871     -0.193
Cl      2.440     -1.339     -3.970

Neighbours:
Cl: 4 with 3 K, 4 with 4 K
K: 4 with 4 Cl, 4 with 3 Cl

Isomer B (Å):
K (1.77, -1.51, -0.34); K (1.91, -0.18, 3.73); Cl (-0.57, -1.53, -2.49); Cl (-0.45, -0.88, 1.96); K (-1.01, -4.41, -2.00); Cl (1.83, 1.59, -1.03); K (3.92, 2.00, 1.01); Cl (-2.43, 1.96, -0.88); K (-2.64, -0.95, -0.31); Cl (3.90, -0.83, 1.73); K (-0.90, -3.87, 1.99); K (-0.26, 2.17, 1.14); Cl (-3.08, -3.89, 0.05); Cl (1.12, -4.47, -0.01); Cl (1.94, 2.67, 3.11); K (-0.42, 1.38, -2.92)

Neighbours:
Cl: 5 with 3 K, 2 with 4 K, 1 with 5 K
K: 5 with 3 Cl, 2 with 4 Cl, 1 with 5 Cl

Isomer C (Å):
atom,x,y,z
Cl,1.824,2.793,-1.834
K,-1.025,-0.876,1.768
K,-1.015,3.205,-1.126
Cl,-1.954,2.087,-3.676
K,-2.305,-0.828,-3.477
Cl,-0.274,-0.830,4.673
Cl,1.968,-1.335,1.023
K,2.343,1.700,0.889
Cl,3.000,1.743,3.820
K,0.909,1.595,-4.354
Cl,0.525,-1.317,-4.280
K,0.158,2.069,4.482
Cl,-0.654,2.159,1.621
K,2.551,-1.156,3.941
Cl,-1.858,-2.036,-0.840
K,0.984,-2.378,-1.578

Neighbours:
Cl: 6 with 3 K, 2 with 4 K
K: 6 with 3 Cl, 2 with 4 Cl